**Computed bond strengths of C=C(C=CF)B(O)O (isolated molecules, 298.15 K, from a machine-learned potential, ±0.5 kcal/mol)**

bond: radicals formed; bond dissociation enthalpy (kcal/mol)
B-O: C=C([B]O)C=CF + [OH] (hydroxyl radical); 148.0
C-F: [CH]=CC(=C)B(O)O + [F] (fluorine atom); 121.4
O-H: C=C(C=CF)B([O])O + [H] (hydrogen atom); 116.0
C-H: C=C(C=[C]F)B(O)O + [H] (hydrogen atom); 111.7
C-C: C=[C]B(O)O + [CH]=CF; 110.3
C-H: [CH]=C(C=CF)B(O)O + [H] (hydrogen atom); 110.2
C-B: C=[C]C=CF + O[B]O; 105.9
C-H: C=C([C]=CF)B(O)O + [H] (hydrogen atom); 102.3